Isomers (computed, gas phase, 298.15 K, ±0.3 kcal/mol)

C12H20F4N2O:

isomer	relative enthalpy (kcal/mol)
CN[C@@]1(C(F)(F)F)C[C@@H](O)C[C@H]2CC[C@@]21N(C)CF	17.2
CN[C@@]1(C(F)(F)F)C[C@@H](O)C[C@@H]2CC[C@]21N(C)CF	14.6
CN[C@@]1(C(F)(F)F)C[C@H](O)C[C@@H]2CC[C@]21N(C)CF	13.8
CN[C@@]1(C(F)(F)F)C[C@H](O)C[C@@H]2CC[C@@]21N(C)CF	0.0

C7H12O4S2:

isomer	relative enthalpy (kcal/mol)
C=C(CO/C=C\[S@@](C)=O)S(C)(=O)=O	0.3
C=C(CO/C=C/[S@@](C)=O)S(C)(=O)=O	0.0